Electron affinities of radicals (computed, gas phase, 298.15 K, from a machine-learned potential, ±1.8 kJ/mol)

radical: anion, electron affinity (kJ/mol)
[O]c1cnc(F)o1: [O-]c1cnc(F)o1, 225
CN=C[O]: CN=C[O-], 256
[C]#CCC(Cl)Cl: [C-]#CCC(Cl)Cl, 321